Computed bond dissociation enthalpy by substituent (isolated molecules, 298.15 K, ±0.02 eV)

substituent: molecule; product; bond dissociation enthalpy (eV)
oxiranyl: N#CCCOCC1CO1; N#CC[CH]OCC1CO1 + [H]; 4.137
allyl: C=CCCOCCC#N; C=CCCO[CH]CC#N + [H]; 4.163
4-(trifluoromethyl)phenyl: N#CCCOCc1ccc(C(F)(F)F)cc1; N#CC[CH]OCc1ccc(C(F)(F)F)cc1 + [H]; 4.204
dimethylphosphino: CP(C)COCCC#N; CP(C)CO[CH]CC#N + [H]; 4.146
chloro: N#CCCOCCl; N#CC[CH]OCCl + [H]; 4.236
acetamido: CC(=O)NCOCCC#N; CC(=O)NCO[CH]CC#N + [H]; 4.164
H: COCCC#N; CO[CH]CC#N + [H]; 4.159